Computed enthalpies of isomers (gas phase, 298.15 K, machine-learned potential, ±0.013 eV)

C15H12F2O:

isomer: enthalpy above the lowest of these (eV)
- FC(F)c1cccc(/C=C/Oc2ccccc2)c1: 0.040
- FC(F)c1cccc(/C=C\Oc2ccccc2)c1: 0.000

C7H8N2O2:

- CCc1cncc([N+](=O)[O-])c1: 3.139
- NCc1cncc(C(=O)O)c1: 0.000

C12H21FN2O2S3:

- CS[C@H]1CCC[C@@]1(N)S(=O)(=O)N[C@@]12CCCS[C@]1(F)C2: 0.060
- CS[C@H]1CCC[C@]1(N)S(=O)(=O)N[C@@]12CCCS[C@]1(F)C2: 0.011
- CS[C@H]1CCC[C@]1(N)S(=O)(=O)N[C@]12CCCS[C@@]1(F)C2: 0.000